**Computed reaction enthalpies from bond strengths (isolated molecules, 298.15 K, bond dissociation enthalpies in kJ/mol, ±2 kJ/mol)**

FC(F)C1NCCCS1 + bromine, BrBr → BrC1NCCCS1 + FC(F)Br; broken C-C in FC(F)C1NCCCS1 352.2, Br-Br in bromine, BrBr 192.5; formed C-Br in BrC1NCCCS1 266.2, C-Br in FC(F)Br 292.7; ΔH 544.7 - 558.9 = -14.2 kJ/mol